Calculated positions (Å) and forces (kcal/mol/Å, ±0.2), a distorted molecule. Atoms in the order of the SMILES, hydrogens last

## CNC(=O)Cc1ccco1

Energy above the relaxed shape: 48.3 kcal/mol

19
positions, forces
C -1.585 -1.996 1.695 79.9 45.1 60.3
N -0.752 -0.780 1.244 -19.4 -78.9 17.3
C -1.276 0.398 0.956 -166.6 -34.3 35.5
O -2.553 0.642 1.198 110.7 -17.9 -20.5
C -0.419 1.375 0.391 -11.2 44.9 19.6
C 0.573 0.956 -0.513 14.8 33.4 -149.3
C 0.607 1.214 -1.929 33.7 -47.3 8.8
C 1.875 0.442 -2.329 -76.5 60.9 -138.8
C 2.369 -0.039 -1.257 98.3 -61.7 60.4
O 1.675 0.293 -0.170 -6.9 -13.9 53.8
H -2.136 -1.699 2.568 -3.4 4.8 9.3
H -0.919 -2.845 1.999 -6.6 23.9 -11.0
H -2.264 -2.323 1.032 -48.0 -18.2 -65.6
H 0.195 -1.012 1.020 5.8 7.5 -4.9
H -1.061 2.125 -0.017 -4.1 9.5 -12.4
H -0.025 1.803 1.264 25.5 25.2 29.0
H -0.088 1.637 -2.752 23.9 -13.5 51.3
H 2.217 0.288 -3.444 -13.7 8.9 62.1
H 3.314 -0.640 -1.068 -36.3 21.7 -4.9

Bond to hydrogen, length, relaxed length, force on H away from its neighbour:
C1–H11 1.074 1.087 10.6
C1–H12 1.121 1.086 -25.0
C1–H13 1.004 1.090 81.7
N2–H14 1.000 1.003 4.8
C5–H15 1.068 1.086 13.9
C5–H16 1.049 1.092 44.0
C7–H17 1.157 1.075 -55.8
C8–H18 1.176 1.075 -64.0
C9–H19 1.136 1.075 -42.5